**Conformers of COc1ccc([C@H]2C=CC3=CC=C[C@@H]32)cc1, calculated (isolated molecules, atoms numbered as in the SMILES, hydrogens last, from a machine-learned potential, ±0.4 kJ/mol)**

conformer,shape,energy above the lowest (kJ/mol)
1,C1-O2-C3-C4 0°; C5-C6-C7-C8 134°,0.0
2,C1-O2-C3-C4 0°; C5-C6-C7-C8 -45°,0.4
3,C1-O2-C3-C4 -178°; C5-C6-C7-C8 146°,0.5